## Reaction enthalpies from bond strengths, computed (gas phase, 298.15 K, bond dissociation enthalpies in kJ/mol, machine-learned potential, ±2 kJ/mol)

CC(=O)NCN=CCC(N)=O + ammonia (N) → CC(=O)NCN=CCN + formamide (NC=O); broken C-C in CC(=O)NCN=CCC(N)=O 334, N-H in ammonia (N) 449; formed C-N in CC(=O)NCN=CCN 313, C-H in formamide (NC=O) 393; ΔH 783 - 706 = 77 kJ/mol